Reaction thermochemistry (calculated, isolated molecules, 298.15 K, machine-learned potential, ±0.6 kcal/mol):

reaction: type; reaction enthalpy (kcal/mol); Gibbs energy of reaction (kcal/mol); log10 K
- O=CC(=O)OC(F)(F)F + CO → COC(O)C(=O)OC(F)(F)F: addition of methanol to the carbonyl group; -17.2; -4.4; 3.2
- O=CC(=O)OC(F)(F)F + OO → O=C(O)C(=O)OC(F)(F)F + O: oxidation of the C(=O)-H group with hydrogen peroxide; -85.6; -83.9; 61.5
- O=CC(=O)OC(F)(F)F + O → O=CC(=O)O + OC(F)(F)F: hydrolysis of the C(=O)-O bond; -9.8; -10.9; 8.0
- O=CC(=O)OC(F)(F)F + O → O=C(OC(F)(F)F)C(O)O: hydration of the carbonyl group; -11.9; -0.6; 0.4
- O=CC(=O)OC(F)(F)F + C#N → N#CC(O)C(=O)OC(F)(F)F: addition of hydrogen cyanide to the carbonyl group; -16.1; -4.9; 3.6
- O=CC(=O)OC(F)(F)F + NO → O=C(C=NO)OC(F)(F)F + O: oxime formation; -18.2; -16.5; 12.1
- O=CC(=O)OC(F)(F)F + C → CC=O + O=COC(F)(F)F: exchange of groups with methane; -1.5; -3.4; 2.5
- O=CC(=O)OC(F)(F)F + C → C=O + CC(=O)OC(F)(F)F: exchange of groups with methane; -1.7; -3.2; 2.3
- C=CCCCCCSC + C=CC=C → CSCCCCCC1CC=CCC1: Diels-Alder reaction with 1,3-butadiene; -39.1; -23.5; 17.2
- C=CCCCCCSC + Cl → CSCCCCCC(C)Cl: addition of hydrogen chloride to the C=C bond; -18.2; -7.1; 5.2
- C=CCCCCCSC + Br → CSCCCCCCCBr: addition of hydrogen bromide to the C=C bond; -17.1; -5.7; 4.2
- C=CCCCCCSC + ClCl → C=CCCCCC(Cl)SC + Cl: chlorination of a saturated carbon; -30.4; -29.4; 21.6
- C=CCCCCCSC + ClCl → C=CCCCCCSCCl + Cl: chlorination of a saturated carbon; -27.5; -26.1; 19.2
- C=CCCCCCSC + C → C=CCCCC + CCSC: exchange of groups with methane; 2.8; 0.6; -0.4
- C=CCCCCCSC + BrBr → CSCCCCCC(Br)CBr: addition of bromine to the C=C bond; -29.8; -17.2; 12.6
- C=CCCCCCSC + C → C=CC + CCCCCSC: exchange of groups with methane; 2.4; 0.3; -0.2